## Electron affinities of radicals, computed (gas phase, 298.15 K, from a machine-learned potential, ±0.5 kcal/mol)

radical,anion,electron affinity (kcal/mol)
CO[CH]C(=O)C1CC1,CO[CH-]C(=O)C1CC1,33.8
COCC(=O)[C]1CC1,COCC(=O)[C-]1CC1,43.3
COCCC(=N)[O],COCCC(=N)[O-],67.4